## Bond dissociation enthalpies, computed (isolated molecules, 298.15 K, some bonds left out, machine-learned potential, ±2 kJ/mol)

### CC(=C=O)C(C)(C)C

| bond | radicals formed | bond dissociation enthalpy (kJ/mol) |
| --- | --- | --- |
| C-H | [CH2]C(C)(C)C(C)=C=O + hydrogen atom, [H] | 426.9 |
| C-H | [CH2]C(=C=O)C(C)(C)C + hydrogen atom, [H] | 375.9 |
| C-C | methyl radical, [CH3] + CC(C)(C)[C]=C=O | 374.5 |
| C-C | C[C]=C=O + tert-butyl radical, C[C](C)C | 360.5 |
| C-C | C[C](C)C(C)=C=O + methyl radical, [CH3] | 326.0 |

### CN(C)c1cccc(NC(=O)CCl)c1

| bond | radicals formed | bond dissociation enthalpy (kJ/mol) |
| --- | --- | --- |
| C-H | CN(C)c1cc[c]c(NC(=O)CCl)c1 + hydrogen atom, [H] | 479.0 |
| C-N | CN(C)c1c[c]ccc1 + [NH]C(=O)CCl | 476.1 |
| C-H | CN(C)c1c[c]cc(NC(=O)CCl)c1 + hydrogen atom, [H] | 470.7 |
| C-H | CN(C)c1[c]ccc(NC(=O)CCl)c1 + hydrogen atom, [H] | 468.6 |
| C-H | CN(C)c1[c]c(NC(=O)CCl)ccc1 + hydrogen atom, [H] | 466.5 |
| N-H | CN(C)c1cccc([N]C(=O)CCl)c1 + hydrogen atom, [H] | 411.0 |
| C-N | C[N]C + O=C(CCl)Nc1c[c]ccc1 | 399.5 |
| C-H | CN(C)c1cccc(NC(=O)[CH]Cl)c1 + hydrogen atom, [H] | 388.7 |
| C-H | [CH2]N(C)c1cccc(NC(=O)CCl)c1 + hydrogen atom, [H] | 376.9 |
| C-N | CN(C)c1cccc([NH])c1 + O=[C]CCl | 361.0 |
| C-C | CN(C)c1cccc(N[C]=O)c1 + [CH2]Cl | 355.9 |
| C-Cl | [CH2]C(=O)Nc1cccc(N(C)C)c1 + chlorine atom, [Cl] | 333.8 |
| C-N | methyl radical, [CH3] + C[N]c1cccc(NC(=O)CCl)c1 | 295.2 |

### C=CC(Br)SC=COc1ccccc1

| bond | radicals formed | bond dissociation enthalpy (kJ/mol) |
| --- | --- | --- |
| C-H | C=CC(Br)SC=COc1[c]cccc1 + hydrogen atom, [H] | 476.9 |
| C-H | C=CC(Br)SC=COc1cc[c]cc1 + hydrogen atom, [H] | 475.3 |
| C-H | C=CC(Br)SC=COc1c[c]ccc1 + hydrogen atom, [H] | 472.0 |
| C-H | [CH]=CC(Br)SC=COc1ccccc1 + hydrogen atom, [H] | 468.1 |
| C-H | C=CC(Br)SC=[C]Oc1ccccc1 + hydrogen atom, [H] | 455.9 |
| C-H | C=[C]C(Br)SC=COc1ccccc1 + hydrogen atom, [H] | 447.3 |
| C-H | C=CC(Br)S[C]=COc1ccccc1 + hydrogen atom, [H] | 440.6 |
| C-C | vinyl radical, [CH]=C + Br[CH]SC=COc1ccccc1 | 395.2 |
| C-S | C=CC([S])Br + [CH]=COc1ccccc1 | 375.0 |
| C-H | C=C[C](Br)SC=COc1ccccc1 + hydrogen atom, [H] | 343.5 |
| C-O | [CH]=CSC(Br)C=C + phenoxy radical, [O]c1ccccc1 | 337.8 |
| C-O | C=CC(Br)SC=C[O] + phenyl radical, [c]1ccccc1 | 300.8 |
| C-Br | C=C[CH]SC=COc1ccccc1 + bromine atom, [Br] | 219.1 |
| C-S | C=C[CH]Br + [S]C=COc1ccccc1 | 200.9 |

### C=CCNC(=O)c1cccc(Cl)c1

| bond | radicals formed | bond dissociation enthalpy (kJ/mol) |
| --- | --- | --- |
| C-H | C=CCNC(=O)c1cc[c]c(Cl)c1 + hydrogen atom, [H] | 479.7 |
| C-H | C=CCNC(=O)c1c[c]cc(Cl)c1 + hydrogen atom, [H] | 472.8 |
| C-H | C=CCNC(=O)c1[c]c(Cl)ccc1 + hydrogen atom, [H] | 471.0 |
| C-H | C=CCNC(=O)c1[c]ccc(Cl)c1 + hydrogen atom, [H] | 467.3 |
| C-H | [CH]=CCNC(=O)c1cccc(Cl)c1 + hydrogen atom, [H] | 464.7 |
| C-H | C=[C]CNC(=O)c1cccc(Cl)c1 + hydrogen atom, [H] | 457.2 |
| N-H | C=CC[N]C(=O)c1cccc(Cl)c1 + hydrogen atom, [H] | 445.2 |
| C-C | C=CCN[C]=O + Clc1c[c]ccc1 | 422.0 |
| C-N | C=CC[NH] + O=[C]c1cccc(Cl)c1 | 405.8 |
| C-Cl | C=CCNC(=O)c1c[c]ccc1 + chlorine atom, [Cl] | 404.5 |
| C-C | vinyl radical, [CH]=C + [CH2]NC(=O)c1cccc(Cl)c1 | 391.2 |
| C-N | allyl radical, [CH2]C=C + [NH]C(=O)c1cccc(Cl)c1 | 334.2 |
| C-H | C=C[CH]NC(=O)c1cccc(Cl)c1 + hydrogen atom, [H] | 331.8 |

### CCCc1nnns1

| bond | radicals formed | bond dissociation enthalpy (kJ/mol) |
| --- | --- | --- |
| C-C | [CH2]CC + [c]1nnns1 | 456.6 |
| C-H | [CH2]CCc1nnns1 + hydrogen atom, [H] | 425.5 |
| C-H | C[CH]Cc1nnns1 + hydrogen atom, [H] | 414.9 |
| C-C | methyl radical, [CH3] + [CH2]Cc1nnns1 | 378.2 |
| C-H | CC[CH]c1nnns1 + hydrogen atom, [H] | 372.0 |
| C-C | ethyl radical, [CH2]C + [CH2]c1nnns1 | 334.1 |

### N#CCC1CS1

| bond | radicals formed | bond dissociation enthalpy (kJ/mol) |
| --- | --- | --- |
| C-H | N#CCC1[CH]S1 + hydrogen atom, [H] | 425.9 |
| C-H | N#CC[C]1CS1 + hydrogen atom, [H] | 425.0 |
| C-H | N#C[CH]C1CS1 + hydrogen atom, [H] | 376.9 |
| C-C | [CH2]C#N + [CH]1CS1 | 354.2 |

### CS(=O)(=O)c1cnc(Br)nc1

| bond | radicals formed | bond dissociation enthalpy (kJ/mol) |
| --- | --- | --- |
| C-H | CS(=O)(=O)c1[c]nc(Br)nc1 + hydrogen atom, [H] | 454.7 |
| C-H | [CH2]S(=O)(=O)c1cnc(Br)nc1 + hydrogen atom, [H] | 437.0 |
| C-S | C[S](=O)=O + Brc1nc[c]cn1 | 341.6 |
| C-Br | CS(=O)(=O)c1cn[c]nc1 + bromine atom, [Br] | 324.9 |
| C-S | methyl radical, [CH3] + O=[S](=O)c1cnc(Br)nc1 | 305.6 |

### CCCCc1cccc(CC)c1

| bond | radicals formed | bond dissociation enthalpy (kJ/mol) |
| --- | --- | --- |
| C-H | CCCCc1cc[c]c(CC)c1 + hydrogen atom, [H] | 471.9 |
| C-H | CCCCc1[c]ccc(CC)c1 + hydrogen atom, [H] | 471.6 |
| C-H | CCCCc1[c]c(CC)ccc1 + hydrogen atom, [H] | 470.1 |
| C-H | CCCCc1c[c]cc(CC)c1 + hydrogen atom, [H] | 469.7 |
| C-C | [CH2]CCC + CCc1c[c]ccc1 | 429.3 |
| C-C | CCCCc1c[c]ccc1 + ethyl radical, [CH2]C | 426.8 |
| C-H | [CH2]Cc1cccc(CCCC)c1 + hydrogen atom, [H] | 425.9 |
| C-H | [CH2]CCCc1cccc(CC)c1 + hydrogen atom, [H] | 422.9 |
| C-H | CC[CH]Cc1cccc(CC)c1 + hydrogen atom, [H] | 415.6 |
| C-H | C[CH]CCc1cccc(CC)c1 + hydrogen atom, [H] | 413.8 |
| C-C | methyl radical, [CH3] + [CH2]CCc1cccc(CC)c1 | 374.5 |
| C-C | ethyl radical, [CH2]C + [CH2]Cc1cccc(CC)c1 | 372.8 |
| C-H | CCC[CH]c1cccc(CC)c1 + hydrogen atom, [H] | 367.8 |
| C-H | C[CH]c1cccc(CCCC)c1 + hydrogen atom, [H] | 365.8 |
| C-C | [CH2]c1cccc(CCCC)c1 + methyl radical, [CH3] | 324.0 |
| C-C | [CH2]CC + [CH2]c1cccc(CC)c1 | 323.1 |